Enthalpies of isomers, computed (gas phase, 298.15 K)

**C9H15NO3 (±1 kJ/mol)**

isomer	enthalpy above the lowest of these (kJ/mol)
C=C[C@H](OC/C=C\COC)C(N)=O	4
C=C[C@H](OC/C=C/COC)C(N)=O	0

**C12H16N2O2 (±1.1 kJ/mol)**

isomer	enthalpy above the lowest of these (kJ/mol)
Cc1ccccc1O[C@H]1NCC[C@H]1C(N)=O	9
Cc1ccccc1O[C@H]1NCC[C@@H]1C(N)=O	0

**C18H24N2O2S (±1.4 kJ/mol)**

isomer	enthalpy above the lowest of these (kJ/mol)
CN[C@H]1CCCC[C@H](S(=O)(=O)Nc2ccc3ccccc3c2)C1	0
CN[C@H]1CCCC[C@@H](S(=O)(=O)Nc2ccc3ccccc3c2)C1	1

**C8H12N2O (±0.9 kJ/mol)**

isomer	enthalpy above the lowest of these (kJ/mol)
N#C[C@H]1CCC(=O)[C@H](CN)C1	0
N#C[C@H]1CCC(=O)[C@@H](CN)C1	4

**C16H18N4O3S (±4 kJ/mol)**

isomer	enthalpy above the lowest of these (kJ/mol)
Cc1nc(NS(=O)(=O)c2cc(O)c[nH]2)cn1[C@H](C)c1ccccc1	141
CC(=O)NCC(=O)Nc1cc2c(cc1[C@H](O)c1cnsn1)CCC2	0
CSc1c(NC(C)=O)cccc1NC(=O)c1ncncc1CCO	6
CC(C)c1ccc(NC(=O)c2ccnnn2)c2c1C[C@H]2S(C)(=O)=O	324
O=C(O)[C@]1(C[C@@H]2CCCNc3cnccc32)CSc2onnc2C1	212

**C9H16O (±0.8 kJ/mol)**

isomer	enthalpy above the lowest of these (kJ/mol)
C1CC[C@H]2CCC[C@H]2OC1	0
C1CC[C@H]2CCC[C@@H]2OC1	8

**C6H13BBrNO3 (±0.9 kJ/mol)**

isomer	enthalpy above the lowest of these (kJ/mol)
C[C@H](Br)O[C@@]1(B(O)O)CCCN1	12
C[C@H](Br)O[C@]1(B(O)O)CCCN1	0

**C8H15NO3S2 (±3 kJ/mol)**

isomer	enthalpy above the lowest of these (kJ/mol)
CO[C@H]1CC[C@H]2S[C@@H](SCN)O[C@H]2O1	91
NS(=O)(=O)[C@H]1CCC[C@@H]2OCSC[C@H]12	0
CS[C@]12C[C@H](C)[C@H]1[C@@](O)(S(C)(=O)=O)N2	162
CC(C)CS(=O)(=O)[C@H]1CS[C@@H]1C(N)=O	8